Bond lengths and angles (computed, gas phase, atoms numbered as in the SMILES, hydrogens last):

C(=N/c1ncncn1)/c1ncco1:

bond,length (Å)
C1=N2,1.269
N2-C3,1.392
C3:N4,1.333
N4:C5,1.329
C5:N6,1.332
N6:C7,1.332
C7:N8,1.328
C1-C9,1.459
C9:N10,1.297
N10:C11,1.383
C11:C12,1.353
C12:O13,1.361
N8:C3,1.334
O13:C9,1.352

angle,value (degrees)
N2-C1-C9,128.2
C1-N2-C3,122.9
N2-C3-N4,116.9
N2-C3-N8,116.9
N4-C3-N8,126.1
C3-N4-C5,113.8
N4-C5-N6,126.4
C5-N6-C7,113.6
N6-C7-N8,126.4
C7-N8-C3,113.8
C1-C9-N10,124.8
C1-C9-O13,120.8
N10-C9-O13,114.4
C9-N10-C11,104.3

C(=N/c1ncno1)/c1ccncc1:

bond,length (Å)
C1=N2,1.275
N2-C3,1.379
C3:N4,1.297
N4:C5,1.372
C5:N6,1.301
N6:O7,1.411
C1-C8,1.476
C8:C9,1.394
C9:C10,1.389
C10:N11,1.336
N11:C12,1.334
C12:C13,1.389
O7:C3,1.335
C13:C8,1.393

angle,value (degrees)
N2-C1-C8,129.0
C1-N2-C3,120.6
N2-C3-N4,128.1
N2-C3-O7,117.0
N4-C3-O7,114.7
C3-N4-C5,100.9
N4-C5-N6,115.9
C5-N6-O7,102.8
N6-O7-C3,105.7
C1-C8-C9,124.0
C1-C8-C13,118.0
C9-C8-C13,118.0
C8-C9-C10,118.4
C9-C10-N11,124.0

C(=N\c1ncno1)/c1ccncc1:

bond,length (Å)
C1=N2,1.282
N2-C3,1.380
C3:N4,1.302
N4:C5,1.367
C5:N6,1.304
N6:O7,1.396
C1-C8,1.462
C8:C9,1.392
C9:C10,1.391
C10:N11,1.333
N11:C12,1.339
C12:C13,1.386
O7:C3,1.334
C13:C8,1.395

angle,value (degrees)
N2-C1-C8,121.0
C1-N2-C3,115.8
N2-C3-N4,130.8
N2-C3-O7,115.3
N4-C3-O7,113.9
C3-N4-C5,101.3
N4-C5-N6,115.4
C5-N6-O7,103.1
N6-O7-C3,106.3
C1-C8-C9,119.7
C1-C8-C13,122.0
C9-C8-C13,118.4
C8-C9-C10,118.7
C9-C10-N11,123.5